Computed reaction thermochemistry (isolated molecules, 298.15 K, ±0.7 kcal/mol)

reaction: ΔH (kcal/mol), Gibbs energy of reaction (kcal/mol), log10 K
CP(C)C1Cc2ccccc21 + O[N+](=O)[O-] → CP(C)C1Cc2c1cccc2[N+](=O)[O-] + O: -31.1, -29.5, 21.7
O=C(O)c1ccc2nc(C(F)(F)F)[nH]c2c1 + CN → CNC(=O)c1ccc2nc(C(F)(F)F)[nH]c2c1 + O: -5.9, -5.2, 3.8
CSc1ncncc1F + OO → CS(=O)c1ncncc1F + O: -40.8, -39.5, 28.9
C=CCCOC=CSC + ClCl → C=CCCOC=CSCCl + Cl: -26.5, -25.5, 18.7
CC(=O)CC=NCc1ccccc1 + ClCl → CC(=O)CC=NCc1cccc(Cl)c1 + Cl: -30.0, -29.3, 21.5
FCNc1cccc(F)c1 + ClCl → Fc1cccc(NC(F)Cl)c1 + Cl: -28.7, -28.2, 20.7